**Proton affinities (computed, isolated molecules, 298.15 K, ±0.5 kcal/mol)**

CCc1cccc(NCNC(C)=O)c1:

ion formed,atom,proton affinity (kcal/mol)
CCc1cccc([NH2+]CNC(C)=O)c1,N,225.5
CCc1cccc(NCNC(C)=[OH+])c1,O,219.8

Cc1nc(C(=O)O)co1:

ion formed,atom,proton affinity (kcal/mol)
Cc1[nH+]c(C(=O)O)co1,N,213.1
Cc1nc(C(O)=[OH+])co1,O,201.3
Cc1nc(C(=O)[OH2+])co1,O,181.1

N#CN1CCOC(S)C1:

ion formed,atom,proton affinity (kcal/mol)
[NH+]#CN1CCOC(S)C1,N,203.9
N#C[NH+]1CCOC(S)C1,N,189.5
N#CN1CCOC([SH2+])C1,S,187.4
N#CN1CC[OH+]C(S)C1,O,181.0

CS(=O)c1ccc(C#N)cc1:

ion formed,atom,proton affinity (kcal/mol)
CS(=[OH+])c1ccc(C#N)cc1,O,206.9
CS(=O)c1ccc(C#[NH+])cc1,N,191.6